**Geometry, computed (gas phase, Å, at the energy minimum)**

24
C10H11NO2
C 2.425 2.845 0.167
C -1.980 -2.317 2.217
H -0.288 0.334 0.633
H -0.231 -0.216 -2.426
C -0.068 0.517 -0.419
C -1.151 -1.617 -1.176
H -2.545 -4.082 -0.473
C -0.490 -0.463 -1.405
H 0.716 2.160 1.246
H 4.093 3.207 -1.101
C 0.943 2.499 0.230
O -1.436 -1.536 1.246
N 0.549 1.569 -0.804
H -2.992 -4.239 2.228
C -2.504 -3.449 1.687
H -1.913 -1.933 3.217
H 2.500 3.339 -1.912
H 3.131 1.762 -1.521
H -1.383 -2.236 -2.033
C -1.619 -2.188 0.060
C 3.092 2.795 -1.177
H 0.414 3.442 0.059
O 3.007 3.173 1.176
C -2.271 -3.367 0.282
SMILES: CC(=O)C/N=C/C=C\c1ccco1

24
C10H11NO2
H 5.316 1.530 -0.607
H 3.820 1.972 0.271
O -2.539 0.841 0.355
C 0.358 0.225 0.076
H -0.307 1.066 0.230
C -4.029 -0.819 0.300
C 4.248 1.361 -0.522
N 1.604 0.503 -0.029
H 2.478 -1.362 0.522
H -5.790 0.558 0.556
C 2.553 -0.576 -0.232
C -2.699 -0.509 0.237
H -3.815 2.446 0.597
C 3.993 -0.089 -0.228
H 0.417 -1.944 -0.128
C -1.566 -1.381 0.075
C -0.247 -1.101 0.002
C -3.778 1.377 0.493
H -1.858 -2.422 -0.002
H 2.397 -1.049 -1.209
H -4.445 -1.809 0.235
H 3.734 1.653 -1.438
C -4.729 0.411 0.466
O 4.886 -0.881 -0.022
SMILES: CC(=O)C/N=C\C=C/c1ccco1

24
C10H11NO2
H -0.656 -0.233 -0.145
H 2.125 3.846 -2.045
C -0.667 -2.955 2.899
O -0.650 3.290 -3.181
N 1.364 1.565 -0.796
C 1.319 0.699 0.143
O -1.793 -2.110 1.165
C 1.720 3.375 -2.940
H -2.290 -4.426 3.419
C 0.345 2.850 -2.648
C -0.639 -2.038 1.888
H -3.504 -3.263 1.269
C -1.916 -3.636 2.794
H 0.113 -3.117 3.621
C -2.552 -3.083 1.730
H 2.395 2.555 -3.183
C 0.354 -1.079 1.495
H -0.722 1.842 -1.122
H 1.254 -1.070 2.099
H 2.197 0.637 0.784
C 0.211 1.695 -1.669
H 0.087 0.793 -2.280
H 1.665 4.089 -3.756
C 0.240 -0.225 0.460
SMILES: CC(=O)C/N=C\C=C\c1ccco1

24
C8H14OS
C 0.375 0.815 0.355
H 1.786 -1.284 1.354
C -1.931 1.311 -2.313
C -0.885 1.738 -1.607
H -0.020 2.137 -2.128
H 0.176 -0.673 -1.170
H -1.729 1.303 0.295
C 1.528 -1.426 0.300
C -1.115 -1.267 2.268
H -1.217 -0.223 2.555
H 3.669 -1.612 -0.218
C 0.279 -0.645 -0.083
C -0.792 1.683 -0.114
H -2.800 0.891 -1.825
H -0.647 2.692 0.278
S -1.231 -1.481 0.483
H 0.456 0.863 1.444
H -0.186 -1.673 2.662
H -1.944 -1.828 2.693
H -1.942 1.369 -3.392
H 1.364 -2.502 0.179
H 1.306 1.218 -0.049
C 2.745 -1.085 -0.517
O 2.756 -0.321 -1.452
SMILES: C=CCC[C@@H](CC=O)SC

27
C7H12ClN7
H 1.147 -0.623 2.128
H 2.585 1.797 -2.518
N -1.535 2.223 0.589
N 0.111 -1.856 -0.912
H -1.820 1.304 2.970
N 0.917 2.487 -1.366
H 0.519 1.681 0.974
H 0.022 -1.951 1.914
C -0.840 0.997 2.635
H -1.271 -2.990 0.033
N -0.494 0.883 -2.128
C 0.353 -1.006 1.481
N 0.735 0.752 -2.678
C 0.961 -1.247 0.098
C -0.500 1.435 1.238
H 0.934 -0.040 -3.263
H -0.657 -1.230 -1.127
C 1.556 1.703 -2.218
H -0.060 0.967 3.381
H -0.548 -3.693 -1.252
H 1.312 -0.295 -0.307
N -0.381 -3.115 -0.441
Cl -2.334 -0.668 0.982
C -0.321 1.932 -1.349
C -0.788 -0.018 1.539
H 1.830 -1.894 0.223
N -1.431 2.469 -0.627
SMILES: NNCC[C@@]1(Cl)C[C@@H]1/N=N\c1nc[nH]n1

16
C3H8BClO2S
S -1.623 -0.166 -0.313
H -1.117 -1.952 2.014
H 0.374 -1.317 -1.068
C -0.810 0.057 1.286
H 0.439 -1.712 1.200
C -0.183 -0.434 -1.378
H -0.606 -0.676 -2.357
O 0.282 2.099 -1.284
C -0.303 -1.254 1.846
B 0.739 0.844 -1.534
H -0.634 2.074 -0.985
H 0.001 0.778 1.196
O 2.018 0.662 -1.952
H 2.490 1.493 -2.047
H -1.562 0.479 1.951
Cl 0.493 -0.975 3.424
SMILES: OB(O)CSCCCl